# Computed bonds broken and formed (isolated molecules, 298.15 K, bond dissociation enthalpies in kcal/mol, ±0.6 kcal/mol)

NCc1cccc(C(=O)CC(=O)O)c1 + ClCl -> NCc1cccc(C(=O)C(Cl)C(=O)O)c1 + Cl
Broken: C-H in NCc1cccc(C(=O)CC(=O)O)c1 91.3, Cl-Cl in ClCl 57.8
Formed: C-Cl in NCc1cccc(C(=O)C(Cl)C(=O)O)c1 68.0, H-Cl in Cl 103.0
ΔH = 149.1 - 171.0 = -21.9 kcal/mol